Enthalpies of isomers (calculated, isolated molecules, 298.15 K)

**C10H10O2 (±0.2 kcal/mol)**

isomer	ΔH relative to the lowest isomer listed (kcal/mol)
O=C(/C=C/CO)c1ccccc1	0.0
O=C(/C=C\CO)c1ccccc1	0.1

**C15H24O4S (±0.9 kcal/mol)**

isomer	ΔH relative to the lowest isomer listed (kcal/mol)
COC(=O)[C@@H]1CCC[C@@H]2C[C@@H](C=O)S[C@H]2C[C@@H]1CCO	0.0
C[C@@H]1C[C@H]1O[C@H]1CCC[C@@H](OC2(C=O)CCCC2)OS1	50.3

**C7H12N2O (±0.5 kcal/mol)**

isomer	ΔH relative to the lowest isomer listed (kcal/mol)
C#CCCN(C=O)CCN	32.6
C#CCNC(=O)NCCC	20.1
CC#CCOC(=N)CCN	39.6
N#CC1CCN(CO)CC1	2.3
CON1CCC(C#N)CC1	37.9
CC(C)CC(=N)OCC#N	4.3
CC#CCC(=N)OCCN	36.2
CO[C@@H]1CCC[C@@H](C#N)N1	6.7
C#CC[C@@H](CN(C)C)N=O	97.3
C=CCNC(=O)NCC=C	8.5
C#CCN(C=O)CN(C)C	43.8
N#C[C@@H]1CCC[C@@H](CO)N1	0.0

**C12H19NSi (±0.2 kcal/mol)**

isomer	ΔH relative to the lowest isomer listed (kcal/mol)
C[Si](C)(C)[C@@H]1C[C@@H]1c1ccc(N)cc1	0.4
C[Si](C)(C)[C@@H]1C[C@H]1c1ccc(N)cc1	0.0

**C5H10F3NO (±0.5 kcal/mol)**

isomer	ΔH relative to the lowest isomer listed (kcal/mol)
N[C@@H](CCCO)C(F)(F)F	0.0
CN(C)[C@@H](O)CC(F)(F)F	8.9
CC[C@@H](N)COC(F)(F)F	0.7

**C16H32N4O2 (±0.3 kcal/mol)**

isomer	ΔH relative to the lowest isomer listed (kcal/mol)
CN(C)[C@@H]1CCCC[C@@H](NC(=O)N[C@@H]2CC[C@H](N)OC2)CC1	2.6
CN(C)[C@@H]1CCCC[C@@H](NC(=O)N[C@H]2CC[C@@H](N)OC2)CC1	0.0
CN(C)[C@@H]1CCCC[C@@H](NC(=O)N[C@@H]2CC[C@@H](N)OC2)CC1	3.3
CN(C)[C@@H]1CCCC[C@@H](NC(=O)N[C@H]2CC[C@H](N)OC2)CC1	3.4

**C10H15Cl (±0.2 kcal/mol)**

isomer	ΔH relative to the lowest isomer listed (kcal/mol)
CC(C)[C@H]1C=C[C@@H](CCl)C=C1	0.0
CC(C)[C@H]1C=C[C@H](CCl)C=C1	0.2

**C9H12N2 (±0.2 kcal/mol)**

isomer	ΔH relative to the lowest isomer listed (kcal/mol)
C/N=C(/C)Cc1ccncc1	1.1
C/N=C(\C)Cc1ccncc1	0.0